Enthalpies of isomers, computed (isolated molecules, 298.15 K)

C12H20S (±0.01 eV):

{"isomer": "C=C[C@@]12CCC[C@H]1CCS[C@H](C)C2", "relative_enthalpy_ev": 0.000}
{"isomer": "C=C[C@@]12CCC[C@H]1CCS[C@@H](C)C2", "relative_enthalpy_ev": 0.048}
{"isomer": "C=C[C@@]12CCC[C@@H]1CCS[C@H](C)C2", "relative_enthalpy_ev": 0.094}
{"isomer": "C=C[C@@]12CCC[C@@H]1CCS[C@@H](C)C2", "relative_enthalpy_ev": 0.118}

C8H16N2O3 (±0.01 eV):

{"isomer": "CO/C(CNC(C)=O)=N/CCCO", "relative_enthalpy_ev": 0.000}
{"isomer": "CO/C(CNC(C)=O)=N\\CCCO", "relative_enthalpy_ev": 0.138}

C16H19N3O (±0.013 eV):

{"isomer": "C[C@@]1(NCc2cccc3nccnc23)CCC[C@@H]1C=O", "relative_enthalpy_ev": 0.000}
{"isomer": "C[C@@]1(NCc2cccc3nccnc23)CCC[C@H]1C=O", "relative_enthalpy_ev": 0.050}

C11H19N3O2S (±0.03 eV):

{"isomer": "CC(=O)N[C@@]12CCCN[C@@]1(S)CN(C=O)CC2", "relative_enthalpy_ev": 0.000}
{"isomer": "CC(=O)N[C@@]12CSCC[C@@H]1CNC[C@H]2/C=N/O", "relative_enthalpy_ev": 2.040}

C13H23NO (±0.011 eV):

{"isomer": "C1CC(CC[C@@H]2CNCO[C@@H]3CC[C@@H]23)C1", "relative_enthalpy_ev": 0.000}
{"isomer": "C1CC(CC[C@@H]2CNCO[C@H]3CC[C@@H]23)C1", "relative_enthalpy_ev": 0.014}
{"isomer": "C1CC(CC[C@@H]2CNCO[C@@H]3CC[C@H]23)C1", "relative_enthalpy_ev": 0.036}
{"isomer": "C1CC(CC[C@@H]2CNCO[C@H]3CC[C@H]23)C1", "relative_enthalpy_ev": 0.104}

C11H6FN5O5S (±0.014 eV):

{"isomer": "COC(=O)Oc1c(F)c2nsnc2c2c(/C(O)=N/O)ncnc12", "relative_enthalpy_ev": 0.000}
{"isomer": "COC(=O)Oc1c(F)c2nsnc2c2c(/C(O)=N\\O)ncnc12", "relative_enthalpy_ev": 0.152}

C15H29BBrO4PS (±0.014 eV):

{"isomer": "C=C(OB(O)[C@@H]1CCCC[C@]1(Br)P(C)C)C(C)(C)CS(C)(=O)=O", "relative_enthalpy_ev": 0.000}
{"isomer": "C=C(OB(O)[C@@H]1CCCC[C@@]1(Br)P(C)C)C(C)(C)CS(C)(=O)=O", "relative_enthalpy_ev": 0.081}

C10H7FS (±0.02 eV):

{"isomer": "Fc1cccc2ccc(S)cc12", "relative_enthalpy_ev": 0.000}
{"isomer": "Fc1cccc(-c2cccs2)c1", "relative_enthalpy_ev": 0.350}
{"isomer": "2-(4-fluorophenyl)thiophene, Fc1ccc(-c2cccs2)cc1", "relative_enthalpy_ev": 0.350}